Reaction enthalpies from bond strengths (calculated, isolated molecules, 298.15 K, bond dissociation enthalpies in kJ/mol, ±3 kJ/mol):

C=CC(OCC=CP(C)C)OC(F)(F)F + [H][H] -> C=CCOC(C=C)OC(F)(F)F + CPC: ΔH -12 kJ/mol
  broken: C-P in C=CC(OCC=CP(C)C)OC(F)(F)F 357, H-H in [H][H] 435
  formed: C-H in C=CCOC(C=C)OC(F)(F)F 469, P-H in CPC 335